# Calculated conformers of NC(=O)[C@H]1CCC[C@H]1c1ccccc1 (isolated molecules, atoms numbered as in the SMILES, hydrogens last, from a machine-learned potential, ±0.4 kJ/mol)

conformer: shape, ΔE (kJ/mol)
1: H15-N1-C2-O3 -14°; N1-C2-C4-C5 146°; C7-C8-C9-C10 -145°, 0.00
2: H15-N1-C2-O3 -13°; N1-C2-C4-C5 155°; C7-C8-C9-C10 18°, 1.23
3: H15-N1-C2-O3 10°; N1-C2-C4-C5 -8°; C7-C8-C9-C10 -158°, 6.68
4: H15-N1-C2-O3 164°; N1-C2-C4-C5 -14°; C7-C8-C9-C10 26°, 6.70